Calculated electron affinities of radicals (gas phase, 298.15 K, ±2 kJ/mol):

radical: anion | electron affinity (kJ/mol)
[CH2]C(=O)CC1C2C(C)C12: [CH2-]C(=O)CC1C2C(C)C12 | 183.9
CC(=O)[CH]C1C2C(C)C12: CC(=O)[CH-]C1C2C(C)C12 | 176.4